Calculated conformers of O=[N+]([O-])c1ccc([C@H](O)O[C@H]2CCc3nccnc32)cc1 (gas phase, atoms numbered as in the SMILES, hydrogens last, ±0.4 kJ/mol):

{"conformer": "1", "shape": "O1-N2-C4-C5 -1°; C6-C7-C8-O9 -21°; C7-C8-O9-H25 -178°; C7-C8-O10-C11 -151°; C8-O10-C11-C12 165°; hydrogen bond O9-H···N18 1.89 Å", "delta_e_kj_per_mol": 0.0}
{"conformer": "2", "shape": "O1-N2-C4-C5 0°; C6-C7-C8-O9 -17°; C7-C8-O9-H25 -87°; C7-C8-O10-C11 175°; C8-O10-C11-C12 148°; hydrogen bond O9-H···N18 1.98 Å", "delta_e_kj_per_mol": 2.6}
{"conformer": "3", "shape": "O1-N2-C4-C5 -179°; C6-C7-C8-O9 -18°; C7-C8-O9-H25 176°; C7-C8-O10-C11 -161°; C8-O10-C11-C12 163°; hydrogen bond O9-H···N18 1.98 Å", "delta_e_kj_per_mol": 3.7}